Computed isomers of C7H10N4 (gas phase, 298.15 K, from a machine-learned potential, ±0.5 kcal/mol)

isomer,ΔH relative to the lowest isomer listed (kcal/mol)
c1ncc2c(n1)NCCCN2,0.0
CC(C)(C)c1nc(C#N)n[nH]1,3.8
CC(C)c1n[nH]c(N)c1C#N,4.2
c1ncc2c(n1)CCNCN2,5.7
C=C[C@@H](N)c1cnc(N)cn1,12.3
c1nnc2c(n1)CCCCN2,18.9
c1nnc2c(n1)CCNCC2,25.9
C1C[C@@H]2Cc3n[nH]nc3[C@@H]2N1,26.8
c1nnnc2c1CCCCN2,33.8
N#C[C@@H]1CCC[C@@H](N=[N+]=[N-])C1,34.5
C=Cc1nncnc1N(C)C,42.4
C#CCC(C)(C)c1nn[nH]n1,59.5